**Computed conformers (gas phase, atoms numbered as in the SMILES, hydrogens last, ±0.4 kJ/mol)**

C#CC[N@@]1C[C@@H]1c1ccc([N+](=O)[O-])cc1:

| conformer | shape | relative energy (kJ/mol) |
| --- | --- | --- |
| 1 | C2-C3-N4-C5 -35°; C5-C6-C7-C8 -52°; C9-C10-N11-O12 -180° | 0.0 |
| 2 | C2-C3-N4-C5 -150°; C5-C6-C7-C8 124°; C9-C10-N11-O12 -180° | 4.2 |
| 3 | C2-C3-N4-C5 84°; C5-C6-C7-C8 127°; C9-C10-N11-O12 -180° | 4.8 |

C#CC[N@@]1C[C@@H]1c1ccccc1:

| conformer | shape | relative energy (kJ/mol) |
| --- | --- | --- |
| 1 | C2-C3-N4-C5 -34°; C5-C6-C7-C8 128° | 0.0 |
| 2 | C2-C3-N4-C5 84°; C5-C6-C7-C8 -52° | 3.8 |
| 3 | C2-C3-N4-C5 -152°; C5-C6-C7-C8 125° | 4.0 |

C#CC[N@@]1C[C@H]1c1ccccc1:

| conformer | shape | relative energy (kJ/mol) |
| --- | --- | --- |
| 1 | C2-C3-N4-C5 -160°; C5-C6-C7-C8 152° | 0.0 |
| 2 | C2-C3-N4-C5 83°; C5-C6-C7-C8 -28° | 0.5 |
| 3 | C2-C3-N4-C5 -14°; C5-C6-C7-C8 146° | 4.8 |

C#CN1C[C@@H]1N:

| conformer | shape | relative energy (kJ/mol) |
| --- | --- | --- |
| 1 | C4-C5-N6-H11 -32° | 0.0 |
| 2 | C4-C5-N6-H11 -152° | 1.0 |
| 3 | C4-C5-N6-H11 -161° | 14.7 |
| 4 | C4-C5-N6-H11 -30° | 15.6 |

C#CN1C[C@@H]1O:

| conformer | shape | relative energy (kJ/mol) |
| --- | --- | --- |
| 1 | C4-C5-O6-H11 -49° | 0.0 |
| 2 | C4-C5-O6-H11 -54° | 3.3 |
| 3 | C4-C5-O6-H11 -142° | 5.4 |
| 4 | C4-C5-O6-H11 82° | 9.7 |

C#CN1C[C@@H]1OC:

| conformer | shape | relative energy (kJ/mol) |
| --- | --- | --- |
| 1 | C4-C5-O6-C7 -147° | 0.0 |
| 2 | C4-C5-O6-C7 -155° | 7.3 |
| 3 | C4-C5-O6-C7 89° | 11.8 |
| 4 | C4-C5-O6-C7 90° | 19.2 |